## Computed bonds broken and formed (gas phase, 298.15 K, bond dissociation enthalpies in kJ/mol, machine-learned potential, ±1.9 kJ/mol)

[C-]#[N+]CCC + chloromethane, CCl → [C-]#[N+]CCCC + hydrogen chloride, Cl
Broken: C-H in [C-]#[N+]CCC 427, C-Cl in chloromethane, CCl 350
Formed: C-C in [C-]#[N+]CCCC 376, H-Cl in hydrogen chloride, Cl 431
ΔH = 777 - 807 = -30 kJ/mol

NC1C=CCC1 + bromine, BrBr → hydrogen bromide, Br + NC1C=CC(Br)C1
Broken: H-C in NC1C=CCC1 356, Br-Br in bromine, BrBr 192
Formed: H-Br in hydrogen bromide, Br 365, C-Br in NC1C=CC(Br)C1 240
ΔH = 548 - 605 = -57 kJ/mol

CC(C)CCCOO + hydrogen, [H][H] → propane, CCC + CCCOO
Broken: C-C in CC(C)CCCOO 363, H-H in hydrogen, [H][H] 435
Formed: C-H in propane, CCC 412, C-H in CCCOO 424
ΔH = 798 - 836 = -38 kJ/mol

C#CC=CO + hydrogen chloride, Cl → chloroacetylene, C#CCl + vinyl alcohol, C=CO
Broken: C-C in C#CC=CO 598, Cl-H in hydrogen chloride, Cl 431
Formed: C-Cl in chloroacetylene, C#CCl 459, C-H in vinyl alcohol, C=CO 473
ΔH = 1029 - 932 = 97 kJ/mol